Electron affinities of radicals (calculated, gas phase, 298.15 K, from a machine-learned potential, ±0.6 kcal/mol)

radical: anion, electron affinity (kcal/mol)
- CC(=O)Oc1nc2ccc(C[O])cc2[nH]1: CC(=O)Oc1nc2ccc(C[O-])cc2[nH]1, 51.1
- [CH2]C(=O)Oc1nc2ccc(C)cc2[nH]1: [CH2-]C(=O)Oc1nc2ccc(C)cc2[nH]1, 64.0
- [CH2]C(=O)Oc1nc2ccc(C(C)(C)C)cc2[nH]1: [CH2-]C(=O)Oc1nc2ccc(C(C)(C)C)cc2[nH]1, 64.3
- [CH2]C(=O)Oc1nc2ccc(C3CC3)cc2[nH]1: [CH2-]C(=O)Oc1nc2ccc(C3CC3)cc2[nH]1, 64.6
- [CH2]C(=O)Oc1nc2ccc(F)cc2[nH]1: [CH2-]C(=O)Oc1nc2ccc(F)cc2[nH]1, 67.1
- [CH2]C(=O)Oc1nc2ccc(CO)cc2[nH]1: [CH2-]C(=O)Oc1nc2ccc(CO)cc2[nH]1, 67.1
- [CH2]C(=O)Oc1nc2ccc(Cl)cc2[nH]1: [CH2-]C(=O)Oc1nc2ccc(Cl)cc2[nH]1, 68.3
- [CH2]C(=O)Oc1nc2ccc(C(F)(F)F)cc2[nH]1: [CH2-]C(=O)Oc1nc2ccc(C(F)(F)F)cc2[nH]1, 70.7
- [CH2]C(=O)Oc1nc2ccc(C#N)cc2[nH]1: [CH2-]C(=O)Oc1nc2ccc(C#N)cc2[nH]1, 73.3
- CC(=O)OC1=Nc2ccc(C3CC3)cc2[N]1: CC(=O)Oc1nc2ccc(C3CC3)cc2[n-]1, 77.6
- CC(=O)OC1=Nc2ccc(C)cc2[N]1: CC(=O)Oc1nc2ccc(C)cc2[n-]1, 78.5
- CC(=O)OC1=Nc2ccc(C(C)(C)C)cc2[N]1: CC(=O)Oc1nc2ccc(C(C)(C)C)cc2[n-]1, 78.9
- CC(=O)OC1=Nc2ccc(F)cc2[N]1: CC(=O)Oc1nc2ccc(F)cc2[n-]1, 82.6
- CC(=O)OC1=Nc2ccc(CO)cc2[N]1: CC(=O)Oc1nc2ccc(CO)cc2[n-]1, 83.8
- CC(=O)OC1=Nc2ccc(Cl)cc2[N]1: CC(=O)Oc1nc2ccc(Cl)cc2[n-]1, 84.9
- CC(=O)OC1=Nc2ccc(C(F)(F)F)cc2[N]1: CC(=O)Oc1nc2ccc(C(F)(F)F)cc2[n-]1, 90.6
- CC(=O)OC1=Nc2ccc(C#N)cc2[N]1: CC(=O)Oc1nc2ccc(C#N)cc2[n-]1, 94.8